## Calculated conformers (gas phase, atoms numbered as in the SMILES, hydrogens last, ±0.1 kcal/mol)

### CS[C@](O)(c1conn1)[C@@H]1C[C@H](O)[C@H]2C[C@@]2(C(C)C)[C@H]1[N+](=O)[O-]

conformer	shape	relative energy (kcal/mol)
1	C1-S2-C3-O4 71°; S2-C3-O4-H27 39°; S2-C3-C5-C6 125°; S2-C3-C10-C11 -53°; C11-C12-O13-H33 172°	0.00
2	C1-S2-C3-O4 69°; S2-C3-O4-H27 41°; S2-C3-C5-C6 115°; S2-C3-C10-C11 177°; C11-C12-O13-H33 59°	0.39
3	C1-S2-C3-O4 63°; S2-C3-O4-H27 -108°; S2-C3-C5-C6 -60°; S2-C3-C10-C11 -64°; C11-C12-O13-H33 -53°; hydrogen bond O4-H···N9 2.03 Å	0.87
4	C1-S2-C3-O4 -53°; S2-C3-O4-H27 -42°; S2-C3-C5-C6 131°; S2-C3-C10-C11 -178°; C11-C12-O13-H33 -61°	1.78
5	C1-S2-C3-O4 58°; S2-C3-O4-H27 48°; S2-C3-C5-C6 -31°; S2-C3-C10-C11 -164°; C11-C12-O13-H33 59°	1.90

### C=C[C@]1(S(C)(=O)=O)CC[C@H]2[C@H](C1)SC[C@@H]2B(O)O

conformer	shape	relative energy (kcal/mol)
1	C1-C2-C3-S4 77°; C2-C3-S4-C5 53°; C14-C15-B16-O17 -72°; C15-B16-O17-H36 179°; C15-B16-O18-H37 -179°; C2 on C3 axial; S4 on C3 equatorial; C15 on C10 equatorial; S13 on C11 equatorial	0.00
2	C1-C2-C3-S4 78°; C2-C3-S4-C5 53°; C14-C15-B16-O17 147°; C15-B16-O17-H36 178°; C15-B16-O18-H37 -177°; C2 on C3 axial; S4 on C3 equatorial; C15 on C10 equatorial; S13 on C11 equatorial	0.08
3	C1-C2-C3-S4 81°; C2-C3-S4-C5 52°; C14-C15-B16-O17 -76°; C15-B16-O17-H36 -1°; C15-B16-O18-H37 1°; C2 on C3 axial; S4 on C3 equatorial; C15 on C10 equatorial; S13 on C11 equatorial	0.20
4	C1-C2-C3-S4 -73°; C2-C3-S4-C5 -51°; C14-C15-B16-O17 117°; C15-B16-O17-H36 -1°; C15-B16-O18-H37 1°; C2 on C3 axial; S4 on C3 equatorial; C15 on C10 equatorial; S13 on C11 equatorial	0.47
5	C1-C2-C3-S4 -96°; C2-C3-S4-C5 -174°; C14-C15-B16-O17 129°; C15-B16-O17-H36 -2°; C15-B16-O18-H37 3°; C2 on C3 axial; S4 on C3 equatorial; C15 on C10 equatorial; S13 on C11 equatorial	1.57

### C=C[C@]1(S(C)(=O)=O)CC[C@H]2[C@@H](C1)SC[C@@H]2B(O)O

conformer	shape	relative energy (kcal/mol)
1	C1-C2-C3-S4 118°; C2-C3-S4-C5 -64°; C14-C15-B16-O17 -61°; C15-B16-O17-H36 1°; C15-B16-O18-H37 -3°; C2 on C3 equatorial; S4 on C3 axial; C15 on C10 axial; S13 on C11 equatorial	0.00
2	C1-C2-C3-S4 -64°; C2-C3-S4-C5 -52°; C14-C15-B16-O17 153°; C15-B16-O17-H36 -3°; C15-B16-O18-H37 -2°; C2 on C3 axial; S4 on C3 equatorial; C15 on C10 equatorial; S13 on C11 axial	0.01
3	C1-C2-C3-S4 -61°; C2-C3-S4-C5 -52°; C14-C15-B16-O17 -143°; C15-B16-O17-H36 -178°; C15-B16-O18-H37 178°; C2 on C3 axial; S4 on C3 equatorial; C15 on C10 equatorial; S13 on C11 axial	1.43
4	C1-C2-C3-S4 76°; C2-C3-S4-C5 49°; C14-C15-B16-O17 -102°; C15-B16-O17-H36 177°; C15-B16-O18-H37 -177°	1.86
5	C1-C2-C3-S4 -88°; C2-C3-S4-C5 -56°; C14-C15-B16-O17 121°; C15-B16-O17-H36 -1°; C15-B16-O18-H37 1°	2.09

### CC(C)(C)[C@H]1CC[C@@H]2N[C@@H]2N1

conformer	shape	relative energy (kcal/mol)
1	C1-C2-C5-C6 -54°	0.00
2	C1-C2-C5-C6 60°	2.31
3	C1-C2-C5-C6 42°	2.48
4	C1-C2-C5-C6 164°	4.94

### C#Cc1cc(NC(=O)C2CC2)cc2cc(OC)cc(NC)c12

conformer	shape	relative energy (kcal/mol)
1	C4-C5-N6-C7 -180°; C5-N6-C7-O8 0°; N6-C7-C9-C10 -147°; C14-C15-O16-C17 0°; C18-C19-N20-C21 10°	0.00
2	C4-C5-N6-C7 6°; C5-N6-C7-O8 -2°; N6-C7-C9-C10 148°; C14-C15-O16-C17 0°; C18-C19-N20-C21 8°	0.70
3	C4-C5-N6-C7 45°; C5-N6-C7-O8 -171°; N6-C7-C9-C10 158°; C14-C15-O16-C17 0°; C18-C19-N20-C21 -10°	2.67
4	C4-C5-N6-C7 -179°; C5-N6-C7-O8 -1°; N6-C7-C9-C10 35°; C14-C15-O16-C17 -1°; C18-C19-N20-C21 10°	3.26

### COc1ccc(C[C@H](O)[C@H](N)O)cc1

conformer	shape	relative energy (kcal/mol)
1	C1-O2-C3-C4 179°; C5-C6-C7-C8 81°; C6-C7-C8-O9 -176°; C7-C8-O9-H23 -172°; C7-C8-C10-N11 179°; hydrogen bond O9-H···N11 2.23 Å; hydrogen bond O12-H···O9 2.30 Å	0.00
2	C1-O2-C3-C4 0°; C5-C6-C7-C8 -97°; C6-C7-C8-O9 -179°; C7-C8-O9-H23 52°; C7-C8-C10-N11 -175°	0.67
3	C1-O2-C3-C4 -178°; C5-C6-C7-C8 -74°; C6-C7-C8-O9 69°; C7-C8-O9-H23 -167°; C7-C8-C10-N11 -64°; hydrogen bond O9-H···O12 2.11 Å	1.03
4	C1-O2-C3-C4 -1°; C5-C6-C7-C8 -101°; C6-C7-C8-O9 -69°; C7-C8-O9-H23 -174°; C7-C8-C10-N11 -179°; hydrogen bond O9-H···N11 2.27 Å; hydrogen bond O12-H···O9 2.27 Å	1.27